Computed positions (Å) and forces (eV/Å, ±0.009), a distorted molecule. Atoms in the order of the SMILES, hydrogens last

FC(F)(F)c1ccc(CC(=S)OCCl)cc1:

Energy above the relaxed shape: 6.347 eV

24
positions, forces
F 3.827 2.065 -0.059 2.566 0.025 -2.279
C 2.780 2.729 -0.474 -2.680 -1.946 11.241
F 2.742 3.576 -1.317 1.604 3.557 -5.319
F 2.597 3.521 0.827 0.047 -0.107 -1.696
C 1.667 1.800 -0.349 -4.279 0.387 -1.497
C 1.737 0.727 -1.184 2.732 -3.831 -1.623
C 0.752 -0.228 -1.370 -3.550 0.388 0.213
C -0.537 0.055 -0.841 -0.927 0.140 2.185
C -1.750 -0.971 -0.967 0.036 9.145 -6.869
C -1.584 -2.016 -0.274 2.547 -12.703 10.898
S -0.946 -3.640 -0.439 -1.123 3.100 -0.852
O -1.880 -1.728 1.110 -0.865 1.085 -0.480
C -1.781 -2.541 2.332 2.716 6.821 -2.831
Cl -0.197 -2.378 2.980 1.614 0.533 0.834
C -0.777 1.150 0.054 9.110 -0.730 -5.300
C 0.342 2.095 0.130 -2.398 0.684 3.019
H 2.727 0.363 -1.648 -1.289 1.218 0.760
H 0.693 -1.144 -1.971 1.230 0.487 0.056
H -2.714 -0.477 -0.896 0.024 0.249 0.676
H -1.719 -1.267 -1.972 0.052 -0.427 -1.808
H -2.418 -2.141 2.998 -2.518 0.944 1.830
H -1.756 -3.435 2.080 -1.174 -8.302 -2.028
H -1.617 1.266 0.496 -5.369 1.056 2.872
H -0.023 2.986 0.862 1.895 -1.773 -1.999